## Geometry, computed (gas phase, Å, at the energy minimum)

### C=Cc1nnc(/C=C\c2cccc([N+](=O)[O-])c2)o1, C12H9N3O3

Rotational constants (GHz): 0.602, 0.345, 0.250

27
C12H9N3O3
C -2.2452 -1.6565 -1.5910
C -2.9487 -1.7756 -0.4624
C -2.5852 -1.1133 0.7703
N -3.1755 -1.2006 1.9201
N -2.4465 -0.4006 2.7924
C -1.4711 0.1007 2.0988
C -0.4789 1.0199 2.6097
C 0.6047 1.5311 2.0017
C 1.1493 1.2332 0.6672
C 1.6305 2.2847 -0.1191
C 2.1587 2.0543 -1.3839
C 2.2366 0.7618 -1.8848
C 1.7838 -0.2735 -1.0811
N 1.8661 -1.6508 -1.5899
O 1.4413 -2.5456 -0.8744
O 2.3458 -1.8141 -2.7019
C 1.2529 -0.0698 0.1803
O -1.4982 -0.2999 0.8036
H -1.3574 -1.0419 -1.6364
H -2.5468 -2.1766 -2.4867
H -3.8346 -2.3897 -0.3990
H -0.7054 1.3382 3.6173
H 1.1535 2.2793 2.5615
H 1.5771 3.2954 0.2630
H 2.5129 2.8822 -1.9798
H 2.6417 0.5462 -2.8604
H 0.9386 -0.9187 0.7649

### COC(=O)c1cccc(CCC(C)C)c1, C13H18O2

Rotational constants (GHz): 1.002, 0.305, 0.265

33
C13H18O2
C -5.2004 -1.3767 0.4635
O -3.9279 -1.1226 1.0655
C -3.1165 -0.3425 0.3332
O -3.4245 0.0969 -0.7478
C -1.8155 -0.0873 1.0045
C -1.5168 -0.6083 2.2607
C -0.2836 -0.3262 2.8370
C 0.6401 0.4612 2.1617
C 0.3546 0.9850 0.8980
C 1.3828 1.8034 0.1650
C 2.5729 0.9635 -0.3091
C 2.2212 -0.1604 -1.2816
C 3.4612 -0.9962 -1.5734
C 1.6245 0.3723 -2.5787
C -0.8835 0.7035 0.3325
H -5.7444 -0.4457 0.3273
H -5.7227 -2.0286 1.1539
H -5.0734 -1.8586 -0.5020
H -2.2410 -1.2207 2.7751
H -0.0438 -0.7197 3.8147
H 1.5970 0.6759 2.6211
H 0.9117 2.2997 -0.6836
H 1.7512 2.5921 0.8241
H 3.3071 1.6232 -0.7823
H 3.0638 0.5281 0.5659
H 1.4790 -0.8050 -0.8009
H 3.8830 -1.4102 -0.6572
H 3.2300 -1.8239 -2.2438
H 4.2308 -0.3856 -2.0503
H 2.3137 1.0729 -3.0557
H 1.4383 -0.4419 -3.2791
H 0.6788 0.8878 -2.4171
H -1.1480 1.0945 -0.6409

### CS(=O)(=O)CCC#N, C4H7NO2S

Rotational constants (GHz): 3.253, 1.221, 1.103

15
C4H7NO2S
C -0.8203 -0.2782 -1.6405
S -0.4418 1.1041 -0.6132
O -1.5894 1.9603 -0.5854
O 0.8411 1.6174 -0.9995
C -0.2680 0.4488 1.0397
C 1.0637 -0.2486 1.3024
C 1.1408 -1.5719 0.6844
N 1.1641 -2.6115 0.1797
H -0.9436 0.1410 -2.6368
H -1.7502 -0.7280 -1.3045
H -0.0028 -0.9924 -1.6253
H -1.1288 -0.1845 1.2472
H -0.3441 1.3455 1.6542
H 1.2014 -0.3685 2.3760
H 1.8778 0.3665 0.9215

### O=C(O)[C@@H](F)Nc1cccs1, C6H6FNO2S

Rotational constants (GHz): 2.475, 0.493, 0.434

17
C6H6FNO2S
O 1.4115 2.5450 -1.7982
C 0.7193 2.6130 -0.8201
O 0.4712 3.7368 -0.1413
C -0.0197 1.4274 -0.2183
F -1.3305 1.5281 -0.7358
N 0.6342 0.2540 -0.5767
C 0.1989 -0.9634 -0.0481
C -0.9740 -1.2501 0.5920
C -1.0096 -2.5936 1.0659
C 0.1183 -3.2943 0.7630
S 1.2665 -2.3202 -0.0635
H 0.9282 4.4524 -0.6027
H -0.1261 1.5055 0.8611
H 1.0097 0.2546 -1.5131
H -1.7842 -0.5444 0.6848
H -1.8516 -3.0228 1.5862
H 0.3379 -4.3282 0.9648

### C[C@@H]1C[C@H](F)C[C@@H](S(C)(=O)=O)C1, C8H15FO2S

Rotational constants (GHz): 1.130, 0.673, 0.500

27
C8H15FO2S
C 2.0591 -2.1028 0.9976
C 1.0200 -1.0144 0.7768
C -0.3135 -1.3913 1.4190
C -1.3461 -0.3113 1.1983
F -2.5699 -0.7324 1.7247
C -1.5669 -0.0348 -0.2773
C -0.2706 0.2576 -1.0343
S 0.3578 1.9163 -0.7583
C -0.8515 2.9676 -1.5077
O 1.5681 2.0450 -1.5188
O 0.3708 2.2040 0.6498
C 0.8238 -0.7670 -0.7179
H 1.7327 -3.0413 0.5451
H 2.2186 -2.2805 2.0604
H 3.0149 -1.8279 0.5526
H 1.3750 -0.0892 1.2375
H -0.1905 -1.5617 2.4890
H -0.6831 -2.3227 0.9770
H -1.0690 0.5991 1.7263
H -2.0044 -0.9356 -0.7149
H -2.2978 0.7645 -0.3991
H -0.4622 0.2503 -2.1097
H -0.4384 3.9703 -1.4231
H -1.7902 2.9040 -0.9663
H -0.9691 2.6988 -2.5537
H 1.7589 -0.4566 -1.1838
H 0.5235 -1.7079 -1.1893

### CC#C[C@@H](F)Cc1ccco1, C9H9FO

Rotational constants (GHz): 1.435, 0.745, 0.548

20
C9H9FO
C -0.9259 -1.6068 -2.9768
C -0.7284 -0.4030 -2.1771
C -0.5624 0.5966 -1.5240
C -0.3384 1.7714 -0.6881
F -1.1441 2.8204 -1.1231
C -0.6664 1.5176 0.7807
C 0.2091 0.4858 1.3856
C -0.0022 -0.7822 1.8161
C 1.2635 -1.2702 2.2781
C 2.1446 -0.2606 2.0876
O 1.5229 0.8211 1.5433
H -1.0929 -2.4695 -2.3349
H -1.7908 -1.4928 -3.6273
H -0.0545 -1.8036 -3.5978
H 0.6947 2.1059 -0.7862
H -0.5604 2.4646 1.3110
H -1.7031 1.1951 0.8549
H -0.9430 -1.3033 1.8018
H 1.4825 -2.2366 2.6953
H 3.1950 -0.1499 2.2808